Bond dissociation enthalpies, calculated (isolated molecules, 298.15 K, from a machine-learned potential, ±0.02 eV):

Cc1ccc([N+](=O)[O-])s1

bond: radicals formed, bond dissociation enthalpy (eV)
C-C: [CH3] + O=[N+]([O-])c1cc[c]s1, 4.727
C-H: [CH2]c1ccc([N+](=O)[O-])s1 + [H], 3.738
C-H: Cc1[c]cc([N+](=O)[O-])s1 + [H], 5.028
C-H: Cc1c[c]c([N+](=O)[O-])s1 + [H], 5.126
C-N: Cc1cc[c]s1 + O=[N+][O-], 3.262

CN(C)CC#CCC=O

C-N: [CH3] + C[N]CC#CCC=O, 3.502
C-N: C[N]C + [CH2]C#CCC=O, 2.949
C-C: [CH2]N(C)C + [C]#CCC=O, 5.050
C-C: [C]#CCN(C)C + [CH2]C=O, 5.010
C-C: [CH2]C#CCN(C)C + [CH]=O, 3.078
C-H: [CH2]N(C)CC#CCC=O + [H], 4.054
C-H: CN(C)[CH]C#CCC=O + [H], 3.518
C-H: CN(C)CC#C[CH]C=O + [H], 3.556
C-H: CN(C)CC#CC[C]=O + [H], 3.888